Computed conformers (isolated molecules, atoms numbered as in the SMILES, hydrogens last, from a machine-learned potential, ±0.4 kJ/mol):

NC[C@@]12CCCC[C@@H](O)[C@@]1(/C=C/c1cncnc1)SCCC2:

conformer: shape, ΔE (kJ/mol)
- 1: H23-N1-C2-C3 68°; N1-C2-C3-C4 -49°; C7-C8-O9-H36 68°; C8-C10-C11-C12 80°; C11-C12-C13-C14 164°; C2 on C3 axial; C4 on C3 equatorial; C8 on C10 equatorial; C11 on C10 axial; hydrogen bond O9-H···N1 1.80 Å, 0.0
- 2: H23-N1-C2-C3 -161°; N1-C2-C3-C4 -68°; C7-C8-O9-H36 78°; C8-C10-C11-C12 76°; C11-C12-C13-C14 19°; C2 on C3 axial; C4 on C3 equatorial; C8 on C10 equatorial; C11 on C10 axial; hydrogen bond O9-H···N1 1.78 Å, 1.8
- 3: H23-N1-C2-C3 -77°; N1-C2-C3-C4 63°; C7-C8-O9-H36 -81°; C8-C10-C11-C12 77°; C11-C12-C13-C14 -179°; C2 on C3 axial; C4 on C3 equatorial; C8 on C10 equatorial; C11 on C10 axial, 10.7
- 4: H23-N1-C2-C3 -74°; N1-C2-C3-C4 66°; C7-C8-O9-H36 180°; C8-C10-C11-C12 -136°; C11-C12-C13-C14 -156°; C2 on C3 axial; C4 on C3 equatorial; C8 on C10 equatorial; C11 on C10 axial, 11.2
- 5: H23-N1-C2-C3 70°; N1-C2-C3-C4 164°; C7-C8-O9-H36 -163°; C8-C10-C11-C12 6°; C11-C12-C13-C14 164°; C2 on C3 axial; C4 on C3 equatorial; C8 on C10 equatorial; C11 on C10 axial, 19.1

NC[C@@]12CCCC[C@@H](O)[C@]1(/C=C/c1cncnc1)SCCC2:

- 1: H23-N1-C2-C3 -150°; N1-C2-C3-C4 -60°; C7-C8-O9-H36 112°; C8-C10-C11-C12 10°; C11-C12-C13-C14 -158°; C2 on C3 equatorial; C4 on C3 axial; C8 on C10 equatorial; C11 on C10 axial; hydrogen bond O9-H···N1 1.73 Å, 0.0
- 2: H23-N1-C2-C3 37°; N1-C2-C3-C4 -172°; C7-C8-O9-H36 174°; C8-C10-C11-C12 -3°; C11-C12-C13-C14 165°; C2 on C3 axial; C4 on C3 equatorial; C8 on C10 axial; C11 on C10 equatorial, 6.7
- 3: H23-N1-C2-C3 -74°; N1-C2-C3-C4 -177°; C7-C8-O9-H36 155°; C8-C10-C11-C12 -74°; C11-C12-C13-C14 166°; C2 on C3 equatorial; C4 on C3 axial; C8 on C10 equatorial; C11 on C10 axial; hydrogen bond O9-H···N1 2.08 Å, 6.8
- 4: H23-N1-C2-C3 -76°; N1-C2-C3-C4 53°; C7-C8-O9-H36 171°; C8-C10-C11-C12 8°; C11-C12-C13-C14 24°, 8.6
- 5: H23-N1-C2-C3 -174°; N1-C2-C3-C4 -51°; C7-C8-O9-H36 70°; C8-C10-C11-C12 132°; C11-C12-C13-C14 25°; C2 on C3 equatorial; C4 on C3 axial; C8 on C10 equatorial; C11 on C10 axial; hydrogen bond O9-H···N1 1.79 Å, 11.4

NC[C@@]12CCCC[C@H](O)[C@@]1(/C=C/c1cncnc1)SCCC2:

- 1: H23-N1-C2-C3 -75°; N1-C2-C3-C4 64°; C7-C8-O9-H36 -75°; C8-C10-C11-C12 88°; C11-C12-C13-C14 18°; C2 on C3 axial; C4 on C3 equatorial; C8 on C10 equatorial; C11 on C10 axial, 0.0
- 2: H23-N1-C2-C3 67°; N1-C2-C3-C4 62°; C7-C8-O9-H36 -174°; C8-C10-C11-C12 85°; C11-C12-C13-C14 -175°; C2 on C3 axial; C4 on C3 equatorial; C8 on C10 equatorial; C11 on C10 axial, 0.7
- 3: H23-N1-C2-C3 161°; N1-C2-C3-C4 64°; C7-C8-O9-H36 169°; C8-C10-C11-C12 82°; C11-C12-C13-C14 21°; C2 on C3 axial; C4 on C3 equatorial; C8 on C10 equatorial; C11 on C10 axial, 1.3
- 4: H23-N1-C2-C3 162°; N1-C2-C3-C4 64°; C7-C8-O9-H36 168°; C8-C10-C11-C12 78°; C11-C12-C13-C14 162°; C2 on C3 axial; C4 on C3 equatorial; C8 on C10 equatorial; C11 on C10 axial, 1.4
- 5: H23-N1-C2-C3 80°; N1-C2-C3-C4 62°; C7-C8-O9-H36 -81°; C8-C10-C11-C12 89°; C11-C12-C13-C14 -4°; C2 on C3 axial; C4 on C3 equatorial; C8 on C10 equatorial; C11 on C10 axial, 7.6

CC(=O)Cc1ccc(Oc2ccccc2)[nH]1:

- 1: C1-C2-C4-C5 155°; C2-C4-C5-C6 -148°; C7-C8-O9-C10 96°; C8-O9-C10-C11 179°; hydrogen bond N16-H···O3 2.14 Å, 0.0
- 2: C1-C2-C4-C5 139°; C2-C4-C5-C6 -138°; C7-C8-O9-C10 97°; C8-O9-C10-C11 -2°; hydrogen bond N16-H···O3 2.21 Å, 0.1
- 3: C1-C2-C4-C5 136°; C2-C4-C5-C6 -136°; C7-C8-O9-C10 -99°; C8-O9-C10-C11 -176°; hydrogen bond N16-H···O3 2.21 Å, 0.2
- 4: C1-C2-C4-C5 -115°; C2-C4-C5-C6 128°; C7-C8-O9-C10 98°; C8-O9-C10-C11 -7°, 0.3

C=C(C)c1ccnc(OC)n1:

- 1: C1-C2-C4-C5 180°; N7-C8-O9-C10 180°, 0.0
- 2: C1-C2-C4-C5 180°; N7-C8-O9-C10 0°, 0.5
- 3: C1-C2-C4-C5 -22°; N7-C8-O9-C10 0°, 0.7
- 4: C1-C2-C4-C5 -26°; N7-C8-O9-C10 179°, 1.9

NC(=O)c1cccc(N(CNO)C(F)F)c1N:

- 1: H18-N1-C2-O3 -9°; N1-C2-C4-C5 20°; C7-C8-N9-C10 75°; C8-N9-C10-N11 74°; N9-C10-N11-O12 57°; hydrogen bond N17-H···O3 1.94 Å; hydrogen bond N17-H···O12 2.19 Å, 0.0
- 2: H18-N1-C2-O3 -158°; N1-C2-C4-C5 21°; C7-C8-N9-C10 -88°; C8-N9-C10-N11 -81°; N9-C10-N11-O12 -57°; hydrogen bond N17-H···O12 2.23 Å; hydrogen bond N17-H···O3 1.93 Å, 0.5
- 3: H18-N1-C2-O3 159°; N1-C2-C4-C5 -19°; C7-C8-N9-C10 88°; C8-N9-C10-N11 -65°; N9-C10-N11-O12 -56°; hydrogen bond N17-H···O3 1.93 Å, 4.4
- 4: H18-N1-C2-O3 9°; N1-C2-C4-C5 -22°; C7-C8-N9-C10 79°; C8-N9-C10-N11 61°; N9-C10-N11-O12 -78°; hydrogen bond N17-H···O3 1.93 Å, 12.7